A distorted molecule, computed forces (kcal/mol/Å, ±0.2) and positions (Å). Atoms in the order of the SMILES, hydrogens last

COC[C@H]1CN1C=O

Energy above the relaxed shape: 18.8 kcal/mol

atom Fx Fy Fz x y z
C1 -36.3 15.4 14.3 2.453 -0.017 -1.549
O2 210.7 -146.9 -5.7 1.456 -0.099 -0.458
C3 -130.2 107.8 -20.7 0.473 0.650 -0.526
C4 -12.9 6.8 2.3 -0.410 0.373 0.645
C5 0.1 0.2 1.6 -1.871 0.668 0.597
N6 1.2 -1.3 0.2 -1.389 -0.695 0.495
C7 -1.2 1.3 -1.0 -1.613 -1.578 1.545
O8 0.5 -0.5 0.3 -2.636 -1.641 2.180
H9 -8.5 -3.2 12.5 3.296 -0.688 -1.417
H10 0.6 0.1 1.3 1.946 -0.253 -2.488
H11 -0.2 -1.0 0.1 2.817 1.013 -1.595
H12 -14.4 7.8 -4.8 -0.088 0.471 -1.451
H13 -10.2 14.3 -0.4 0.793 1.699 -0.512
H14 0.8 -0.1 0.1 0.069 0.451 1.615
H15 -0.4 -0.3 -0.2 -2.369 0.936 1.518
H16 0.2 0.0 0.0 -2.295 1.075 -0.310
H17 0.3 -0.4 0.1 -0.767 -2.260 1.701